Geometry (computed, isolated molecules, Å, at the energy minimum)

21
C9H7F3OS
C -1.23 -0.93 -0.81
F -3.59 0.76 1.29
C 0.51 0.67 0.70
C -1.70 -0.23 0.30
C 0.98 -0.02 -0.41
C -3.13 -0.36 0.73
C -0.84 0.56 1.05
H 3.49 0.56 0.96
C 3.12 1.58 0.94
F -3.93 -0.66 -0.30
H -1.90 -1.54 -1.39
F -3.28 -1.34 1.63
H 2.01 0.02 -0.72
C 0.61 -1.55 -2.33
S 1.50 1.70 1.72
O 1.76 -1.52 -2.71
H 3.77 2.21 1.54
H 3.09 1.95 -0.08
H -1.22 1.10 1.91
H -0.15 -2.16 -2.87
C 0.11 -0.82 -1.15

Structure: CSc1cc(C=O)cc(C(F)(F)F)c1

26
C9H12O3S2
C -0.56 -0.71 0.21
H 3.67 0.14 2.22
C -3.31 -0.68 0.51
H -4.20 -1.30 0.53
C 0.54 0.78 -3.75
H -0.25 -0.89 2.32
C 0.09 -0.43 1.40
S 1.63 1.40 -2.47
O -2.11 -2.32 -1.10
C 1.89 0.78 2.68
H 2.48 1.63 0.18
C -0.13 -0.18 -1.01
O 3.29 0.97 2.52
C 1.62 0.98 0.18
H 0.92 1.20 -4.68
H -3.16 -0.19 1.47
H 1.51 1.73 3.06
C 0.97 0.67 -1.02
S -1.96 -1.78 0.22
C 1.19 0.43 1.39
H 0.58 -0.31 -3.82
O -1.85 -2.64 1.36
H -0.48 1.11 -3.60
H -0.65 -0.46 -1.91
H 1.68 0.02 3.43
H -3.36 0.04 -0.30

Structure: CSc1cc(CO)cc(S(C)(=O)=O)c1

37
C16H19NS
H 1.00 -1.43 0.86
C -0.59 -1.13 -2.13
C 1.20 1.81 1.84
H 0.74 2.30 0.99
C -0.72 -0.21 0.49
C 0.28 -1.12 0.13
C -0.79 0.28 1.92
H 2.09 -3.39 0.47
H 2.86 0.01 4.82
C -1.65 0.22 -0.44
H -1.36 0.42 -4.43
H -0.50 -1.48 -3.15
C 2.40 0.52 3.99
H 4.01 1.91 3.73
C 0.34 -1.57 -1.19
H -2.66 2.25 -2.26
H -2.40 0.93 -0.13
H -3.91 1.25 -1.50
H 3.42 -3.57 -0.69
H 0.65 -0.73 4.00
H 3.04 -1.96 -0.03
H -1.17 -0.52 2.56
H 2.94 3.06 1.82
C 2.62 -2.91 -0.35
C -1.61 -0.24 -1.77
C -2.29 -0.06 -4.10
C 0.54 0.74 2.45
C 2.44 2.23 2.30
N -2.57 0.17 -2.69
C 1.15 0.10 3.52
S 1.56 -2.69 -1.78
H -4.00 1.57 -3.22
H -3.12 0.31 -4.68
C -3.31 1.38 -2.40
C 3.05 1.58 3.38
H -2.20 -1.13 -4.30
H -1.51 1.10 1.97

Structure: CSc1cc(Cc2ccccc2)cc(N(C)C)c1

24
C9H11NO2S
H 0.52 2.25 2.62
C -2.83 -1.20 0.86
C 1.50 1.01 -0.23
C 1.13 0.07 -1.18
N 1.24 1.99 1.96
S 1.91 -0.12 -2.74
C 0.82 1.08 0.99
H -3.32 -3.01 1.88
H 3.77 1.00 -3.61
H -0.24 -1.55 -1.65
O -3.13 -0.05 0.93
H -0.76 0.25 2.20
C 3.23 1.09 -2.67
C -3.74 -2.37 1.11
H 2.32 1.69 -0.41
H -3.83 -2.96 0.20
C -0.23 0.21 1.26
C 0.06 -0.81 -0.93
H -4.71 -2.00 1.41
C -0.59 -0.71 0.29
H 3.91 0.88 -1.84
O -1.58 -1.65 0.54
H 2.84 2.11 -2.59
H 1.70 2.80 1.60

Structure: CSc1cc(N)cc(OC(C)=O)c1

19
C8H8BrNO
H 2.52 -2.33 -1.18
C 1.62 -2.41 -0.59
H -0.35 2.45 0.67
O -2.99 -0.49 0.70
C -0.83 0.38 0.25
H 2.97 -0.06 -0.29
C 1.06 -1.05 -0.27
H -3.84 1.79 0.33
C -0.31 -0.87 -0.07
Br 2.55 2.76 0.39
C -2.31 0.48 0.44
H -0.99 -1.70 -0.16
H 0.89 -3.01 -1.14
C 1.91 0.05 -0.14
N -2.84 1.74 0.32
C 0.02 1.48 0.39
H 1.87 -2.94 0.33
H -2.34 2.45 -0.17
C 1.38 1.29 0.19

Structure: Cc1cc(Br)cc(C(N)=O)c1

21
C8H9BrO2S
H -2.05 -1.39 -0.80
C -0.29 -0.15 -0.69
H 0.52 -1.98 2.58
Br -2.00 -3.11 1.61
C 2.45 -0.18 1.93
O -1.52 -0.15 -2.97
H 3.26 -0.81 1.58
H 2.33 -0.35 3.00
C -1.17 -1.13 -0.23
O 0.55 1.22 -2.72
C -1.65 2.07 -1.64
H -1.91 2.62 -2.54
H -1.06 2.69 -0.98
H 2.75 0.86 1.78
H 1.53 0.93 -0.40
C 1.18 -0.48 1.19
S -0.68 0.70 -2.19
C 0.87 0.18 0.01
C 0.30 -1.46 1.67
H -2.54 1.70 -1.15
C -0.85 -1.77 0.95

Structure: Cc1cc(Br)cc(S(C)(=O)=O)c1